Bond dissociation enthalpies, computed (isolated molecules, 298.15 K, ±2 kJ/mol)

C#Cc1cocc1C(C)=O:

bond,radicals formed,bond dissociation enthalpy (kJ/mol)
C-C,C#Cc1cocc1[C]=O + [CH3] (methyl radical),358.5
C-H,C#Cc1cocc1C([CH2])=O + [H] (hydrogen atom),401.9
C-C,C#Cc1[c]coc1 + C[C]=O (acetyl radical),441.7
C-H,C#Cc1co[c]c1C(C)=O + [H] (hydrogen atom),504.9
C-H,C#Cc1[c]occ1C(C)=O + [H] (hydrogen atom),505.9
C-H,[C]#Cc1cocc1C(C)=O + [H] (hydrogen atom),543.7
C-C,[C]#C + CC(=O)c1[c]coc1,611.8

C#Cc1cocc1C(C)C:

bond,radicals formed,bond dissociation enthalpy (kJ/mol)
C-C,C#Cc1cocc1[CH]C + [CH3] (methyl radical),324.6
C-H,C#Cc1cocc1[C](C)C + [H] (hydrogen atom),405.5
C-H,C#Cc1cocc1C([CH2])C + [H] (hydrogen atom),425.2
C-C,C#Cc1[c]coc1 + C[CH]C (isopropyl radical),460.2
C-H,C#Cc1co[c]c1C(C)C + [H] (hydrogen atom),502.6
C-H,C#Cc1[c]occ1C(C)C + [H] (hydrogen atom),502.7
C-H,[C]#Cc1cocc1C(C)C + [H] (hydrogen atom),536.7
C-C,[C]#C + CC(C)c1[c]coc1,614.9

C#Cc1cocc1C(N)=O:

bond,radicals formed,bond dissociation enthalpy (kJ/mol)
C-N,C#Cc1cocc1[C]=O + [NH2] (amino radical),422.0
C-C,C#Cc1[c]coc1 + N[C]=O,461.9
N-H,C#Cc1cocc1C([NH])=O + [H] (hydrogen atom),476.2
C-H,C#Cc1[c]occ1C(N)=O + [H] (hydrogen atom),505.5
C-H,C#Cc1co[c]c1C(N)=O + [H] (hydrogen atom),510.1
C-H,[C]#Cc1cocc1C(N)=O + [H] (hydrogen atom),539.1
C-C,[C]#C + NC(=O)c1[c]coc1,617.8